# Bond dissociation enthalpy by substituent (computed, gas phase, 298.15 K, ±2 kJ/mol)

| substituent | molecule | product | bond dissociation enthalpy (kJ/mol) |
| --- | --- | --- | --- |
| vinyl | C=Cc1ccc(C2CC2)o1 | C=Cc1c[c]c(C2CC2)o1 + [H] | 501.0 |
| acetyl | CC(=O)c1ccc(C2CC2)o1 | CC(=O)c1c[c]c(C2CC2)o1 + [H] | 501.5 |
| carbamoyl | NC(=O)c1ccc(C2CC2)o1 | NC(=O)c1c[c]c(C2CC2)o1 + [H] | 501.8 |
| methoxycarbonyl | COC(=O)c1ccc(C2CC2)o1 | COC(=O)c1c[c]c(C2CC2)o1 + [H] | 503.5 |
| nitro | O=[N+]([O-])c1ccc(C2CC2)o1 | O=[N+]([O-])c1c[c]c(C2CC2)o1 + [H] | 504.7 |

| substituent | molecule | product | bond dissociation enthalpy (kJ/mol) |
| --- | --- | --- | --- |
| dimethylamino | CN(C)CC(=O)c1cccc(S)c1 | CN(C)[CH]C(=O)c1cccc(S)c1 + [H] | 321.3 |
| formyl | O=CCC(=O)c1cccc(S)c1 | O=C[CH]C(=O)c1cccc(S)c1 + [H] | 378.3 |
| carbamoyl | NC(=O)CC(=O)c1cccc(S)c1 | NC(=O)[CH]C(=O)c1cccc(S)c1 + [H] | 382.2 |
| carboxy | O=C(O)CC(=O)c1cccc(S)c1 | O=C(O)[CH]C(=O)c1cccc(S)c1 + [H] | 382.9 |
| isopropyl | CC(C)CC(=O)c1cccc(S)c1 | CC(C)[CH]C(=O)c1cccc(S)c1 + [H] | 384.7 |